A distorted molecule: computed forces (eV/Å, ±0.009) and positions (Å); atoms in the order of the SMILES, hydrogens last

## N#CCSC(=O)CCN

Energy above the relaxed shape: 3.47 eV

17
forces, positions
N -0.93 -7.07 -0.15 3.53 2.34 0.84
C 0.08 6.90 -0.55 3.34 1.11 0.77
C -3.04 -2.51 0.57 2.96 -0.25 0.47
S 1.09 1.73 -0.26 1.66 -0.85 -0.90
C 7.17 -0.66 9.20 0.18 -0.01 -0.30
O -3.00 -0.01 -6.78 0.38 0.22 1.04
C -5.09 3.16 0.48 -0.83 0.07 -1.24
C -3.47 -3.43 -0.33 -2.17 0.29 -0.46
N -0.99 2.34 -0.29 -2.46 -1.10 0.32
H 1.67 1.53 -0.14 2.28 -0.80 1.22
H 0.91 -0.40 -0.26 3.78 -0.88 0.26
H -0.40 -1.70 -1.17 -0.81 -0.81 -1.78
H 0.57 0.04 -0.05 -0.74 0.91 -1.92
H 2.32 0.49 0.11 -3.17 0.27 -1.07
H 1.06 0.10 -0.25 -2.33 1.12 0.23
H 0.97 -0.21 -1.00 -3.43 -0.99 0.72
H 1.06 -0.31 0.87 -1.95 -0.96 1.16